## Deprotonation enthalpy by substituent (calculated, gas phase, 298.15 K, ±0.5 kcal/mol)

{"substituent": "nitro", "molecule": "N#CCNC(=O)C[N+](=O)[O-]", "product": "N#CCNC(=O)[CH-][N+](=O)[O-]", "deprotonation_enthalpy_kcal_per_mol": 322.7}
{"substituent": "ethynyl", "molecule": "C#CCC(=O)NCC#N", "product": "C#C[CH-]C(=O)NCC#N", "deprotonation_enthalpy_kcal_per_mol": 345.7}
{"substituent": "mercapto", "molecule": "N#CCNC(=O)CS", "product": "N#CCNC(=O)[CH-]S", "deprotonation_enthalpy_kcal_per_mol": 351.1}
{"substituent": "phenyl", "molecule": "N#CCNC(=O)Cc1ccccc1", "product": "N#CCNC(=O)[CH-]c1ccccc1", "deprotonation_enthalpy_kcal_per_mol": 351.4}
{"substituent": "fluoro", "molecule": "N#CCNC(=O)CF", "product": "N#CCNC(=O)[CH-]F", "deprotonation_enthalpy_kcal_per_mol": 364.4}

{"substituent": "formyl", "molecule": "CC(C)COCC=O", "product": "CC(C)CO[CH-]C=O", "deprotonation_enthalpy_kcal_per_mol": 363.8}
{"substituent": "acetyl", "molecule": "CC(=O)COCC(C)C", "product": "CC(=O)[CH-]OCC(C)C", "deprotonation_enthalpy_kcal_per_mol": 364.5}
{"substituent": "methylsulfonyl", "molecule": "CC(C)COCS(C)(=O)=O", "product": "CC(C)CO[CH-]S(C)(=O)=O", "deprotonation_enthalpy_kcal_per_mol": 368.0}
{"substituent": "cyano", "molecule": "CC(C)COCC#N", "product": "CC(C)CO[CH-]C#N", "deprotonation_enthalpy_kcal_per_mol": 372.2}
{"substituent": "carbamoyl", "molecule": "CC(C)COCC(N)=O", "product": "CC(C)CO[CH-]C(N)=O", "deprotonation_enthalpy_kcal_per_mol": 375.9}

{"substituent": "nitro", "molecule": "C#CCNC[N+](=O)[O-]", "product": "C#CCN[CH-][N+](=O)[O-]", "deprotonation_enthalpy_kcal_per_mol": 352.7}
{"substituent": "formyl", "molecule": "C#CCNCC=O", "product": "C#CCN[CH-]C=O", "deprotonation_enthalpy_kcal_per_mol": 358.1}
{"substituent": "acetyl", "molecule": "C#CCNCC(C)=O", "product": "C#CCN[CH-]C(C)=O", "deprotonation_enthalpy_kcal_per_mol": 360.8}
{"substituent": "carboxy", "molecule": "C#CCNCC(=O)O", "product": "C#CCN[CH-]C(=O)O", "deprotonation_enthalpy_kcal_per_mol": 363.3}
{"substituent": "methylsulfonyl", "molecule": "C#CCNCS(C)(=O)=O", "product": "C#CCN[CH-]S(C)(=O)=O", "deprotonation_enthalpy_kcal_per_mol": 366.0}